## Computed geometry (isolated molecules, Å, at the energy minimum)

19
C6H11NS
N 1.8154 -1.2681 1.4400
C -1.9231 1.4543 -1.1090
H 1.7454 -0.5117 2.1064
S 1.2819 -0.7959 -1.6586
H -0.5620 0.8372 1.1526
C 0.5066 -1.5857 0.8717
C 0.1418 -0.6197 -0.2507
C -3.0620 1.1487 -1.3610
H -0.2995 -1.5587 1.6146
H -4.0655 0.8957 -1.5962
H 2.1870 -2.0632 1.9390
H 2.3825 -0.7679 -0.8947
H -0.8322 -0.9129 -0.6476
C 0.0557 0.8189 0.2493
H 0.5494 -2.5937 0.4636
H 0.0659 1.7662 -1.6817
H 1.0541 1.1669 0.5192
H -0.5022 2.8033 -0.3827
C -0.5391 1.7866 -0.7743

Structure: C#CCC[C@@H](S)CN

13
C6H4ClNO
C -0.9757 -0.3275 1.2948
C -2.7500 0.6680 -0.2156
C -1.4469 0.2550 0.1591
C 0.6924 0.0020 -0.1477
H 2.0019 1.0548 -1.4472
O -0.4415 0.4664 -0.7323
H 1.1386 -0.9251 1.7677
N -3.8232 1.0004 -0.4971
H -1.5605 -0.5965 2.1556
H 2.7947 -0.0382 -0.2912
C 1.9337 0.1002 -0.9355
C 0.4242 -0.4924 1.0907
Cl 2.0123 -1.1670 -2.2014

Structure: N#Cc1ccc(CCl)o1

21
C5H12BBrO2
C -1.1313 -2.4290 1.5117
C -0.4586 -0.3794 0.1923
H 0.4625 -0.3122 0.7810
H 3.4072 1.3309 -0.1462
B 1.5620 1.8896 -0.3148
C -0.9042 -1.8334 0.1305
H -1.1297 0.1271 -1.7909
C -0.2237 0.2150 -1.1879
H 0.4103 2.0038 -2.1955
H -1.8236 -1.9008 -0.4561
O 1.6678 2.7296 0.7424
H -0.1522 -2.4181 -0.4051
H -1.4468 -3.4695 1.4518
Br -1.1969 2.8462 -0.5371
H 0.8406 3.1898 0.9153
H 0.5597 -0.3542 -1.6968
H -1.9004 -1.8761 2.0513
H -1.2116 0.2093 0.7215
C 0.2446 1.6653 -1.1741
O 2.6423 1.1566 -0.6993
H -0.2180 -2.3905 2.1061

Structure: CCCC[C@@H](Br)B(O)O

14
C4H5FO4
C 2.6195 -0.9280 -0.3147
H -2.2651 2.0210 0.2401
C -1.4580 0.0959 -0.0865
C 1.4147 -0.0685 -0.0068
H -3.0002 0.7656 1.2374
C -2.6114 0.9895 0.2479
H 2.5931 -1.1550 -1.3795
O 0.5160 -0.7599 0.7459
H -3.3796 0.8554 -0.5050
F 2.6417 -2.0969 0.3975
H 3.5093 -0.3452 -0.0868
O -0.6204 0.0657 1.0127
O 1.2846 1.0486 -0.4013
O -1.2442 -0.4883 -1.1009

Structure: CC(=O)OOC(=O)CF